## Geometry of COC[C@H]1CCC=C[C@@H]1C(C)C, C11H20O (calculated, isolated molecules, Å, at the energy minimum)

32
COC[C@H]1CCC=C[C@@H]1C(C)C
C -0.032 1.132 1.516
H 2.447 0.301 0.478
H 0.337 -1.717 -2.254
H 2.194 2.036 0.374
H -1.492 -2.648 -1.624
O 0.545 0.183 2.387
H 0.290 2.142 1.804
H -0.108 1.571 -0.547
C 1.912 1.079 -0.070
C -1.758 -2.327 -0.617
H -0.909 0.361 3.850
C -1.465 -0.845 -0.402
C 0.702 -0.860 -1.700
H -1.206 -2.945 0.092
H -1.852 -0.589 0.588
H 1.997 1.964 -2.039
H -1.826 -0.205 -2.439
H 3.395 0.996 -1.639
C -2.206 -0.004 -1.436
H -2.104 1.064 -1.249
C 0.177 0.417 3.724
H -3.270 -0.242 -1.428
H -2.821 -2.527 -0.485
H 0.648 -0.350 4.332
H 0.516 1.402 4.061
C 0.052 -0.570 -0.372
C 1.690 -0.137 -2.232
C 2.309 1.041 -1.539
C 0.411 0.849 0.094
H 0.471 -1.260 0.369
H -1.125 1.101 1.609
H 2.082 -0.413 -3.204

Rotational constants (GHz): 0.998, 0.782, 0.520